Computed vibrations of NC/C=C\[C@@H]1C[C@@H]1c1ccc([N+](=O)[O-])cc1, C12H14N2O2 (gas phase, harmonic)

Harmonic vibrations (cm^-1): 36, 41, 58, 79, 103, 113, 162, 172, 231, 239, 279, 302, 330, 338, 397, 418, 465, 512, 532, 580, 605, 637, 657, 704, 738, 762, 785, 801, 844, 846, 860, 869, 878, 906, 935, 982, 991, 993, 1000, 1034, 1039, 1063, 1073, 1100, 1126, 1133, 1135, 1141, 1190, 1200, 1205, 1251, 1272, 1331, 1347, 1350, 1371, 1386, 1389, 1408, 1445, 1455, 1494, 1502, 1541, 1582, 1648, 1651, 1660, 1693, 3046, 3099, 3132, 3142, 3146, 3153, 3167, 3188, 3206, 3233, 3234, 3236, 3491, 3576
Zero-point energy: 643 kJ/mol
Entropy at 298.15 K (vibrations below 60 cm^-1 counted as 60): 509.3 J/(mol K)
Rotational constants (GHz): 0.963, 0.331, 0.299